Computed conformers (gas phase, atoms numbered as in the SMILES, hydrogens last, from a machine-learned potential, ±0.1 kcal/mol):

**O=C(N[C@@]12CCCC[C@H]1CCC2)c1c[nH]nn1**

conformer: shape | ΔE (kcal/mol)
1: O1-C2-N3-C4 1°; C2-N3-C4-C5 65°; O1-C2-C13-C14 0°; N3 on C4 axial; C12 on C4 equatorial; C10 on C9 equatorial | 0.00
2: O1-C2-N3-C4 1°; C2-N3-C4-C5 150°; O1-C2-C13-C14 0°; N3 on C4 axial; C12 on C4 equatorial; C10 on C9 equatorial; hydrogen bond N3-H···N17 2.22 Å | 2.87
3: O1-C2-N3-C4 2°; C2-N3-C4-C5 -145°; O1-C2-C13-C14 1°; N3 on C4 axial; C12 on C4 equatorial; C10 on C9 equatorial; hydrogen bond N3-H···N17 2.22 Å | 5.17
4: O1-C2-N3-C4 0°; C2-N3-C4-C5 65°; O1-C2-C13-C14 0° | 5.68

**NCOC(=O)[C@@H](N)c1ccccc1**

1: H14-N1-C2-O3 59°; N1-C2-O3-C4 73°; C2-O3-C4-O5 -2°; O3-C4-C6-N7 151°; C4-C6-N7-H19 41° | 0.00
2: H14-N1-C2-O3 -61°; N1-C2-O3-C4 -174°; C2-O3-C4-O5 -2°; O3-C4-C6-N7 -168°; C4-C6-N7-H19 -36° | 2.09

**O=C(Cc1cccs1)C(F)(F)F**

1: O1-C2-C3-C4 -116°; C2-C3-C4-C5 -103°; O1-C2-C9-F10 -148° | 0.00
2: O1-C2-C3-C4 -89°; C2-C3-C4-C5 -116°; O1-C2-C9-F10 131° | 0.16
3: O1-C2-C3-C4 -80°; C2-C3-C4-C5 70°; O1-C2-C9-F10 -110° | 0.34
4: O1-C2-C3-C4 -63°; C2-C3-C4-C5 90°; O1-C2-C9-F10 127° | 0.54

**OC[C@@H](C[C@@H]1CO1)[C@H]1CO1**

1: H11-O1-C2-C3 81°; O1-C2-C3-C4 -51°; C2-C3-C4-C5 -53°; C3-C4-C5-C6 146°; C2-C3-C8-C9 97°; hydrogen bond O1-H···O7 2.06 Å | 0.00
2: H11-O1-C2-C3 80°; O1-C2-C3-C4 -47°; C2-C3-C4-C5 -55°; C3-C4-C5-C6 148°; C2-C3-C8-C9 -21°; hydrogen bond O1-H···O7 2.03 Å | 0.38
3: H11-O1-C2-C3 -75°; O1-C2-C3-C4 75°; C2-C3-C4-C5 -66°; C3-C4-C5-C6 150°; C2-C3-C8-C9 96°; hydrogen bond O1-H···O7 1.93 Å | 1.29
4: H11-O1-C2-C3 57°; O1-C2-C3-C4 165°; C2-C3-C4-C5 62°; C3-C4-C5-C6 150°; C2-C3-C8-C9 -39°; hydrogen bond O1-H···O10 2.01 Å | 1.96
5: H11-O1-C2-C3 59°; O1-C2-C3-C4 170°; C2-C3-C4-C5 -64°; C3-C4-C5-C6 153°; C2-C3-C8-C9 -43°; hydrogen bond O1-H···O10 2.01 Å | 2.15

**OC[C@@H](C[C@H]1CO1)[C@H]1CO1**

1: H11-O1-C2-C3 77°; O1-C2-C3-C4 -74°; C2-C3-C4-C5 63°; C3-C4-C5-C6 -148°; C2-C3-C8-C9 97°; hydrogen bond O1-H···O7 1.94 Å | 0.00
2: H11-O1-C2-C3 59°; O1-C2-C3-C4 168°; C2-C3-C4-C5 -177°; C3-C4-C5-C6 -148°; C2-C3-C8-C9 -45°; hydrogen bond O1-H···O10 2.00 Å | 0.26
3: H11-O1-C2-C3 56°; O1-C2-C3-C4 165°; C2-C3-C4-C5 63°; C3-C4-C5-C6 -145°; C2-C3-C8-C9 -35°; hydrogen bond O1-H···O10 2.03 Å | 1.20
4: H11-O1-C2-C3 57°; O1-C2-C3-C4 170°; C2-C3-C4-C5 -76°; C3-C4-C5-C6 -145°; C2-C3-C8-C9 -41°; hydrogen bond O1-H···O10 2.01 Å | 1.28
5: H11-O1-C2-C3 57°; O1-C2-C3-C4 164°; C2-C3-C4-C5 61°; C3-C4-C5-C6 96°; C2-C3-C8-C9 -38°; hydrogen bond O1-H···O10 2.03 Å | 1.82

**O=[N+]([O-])c1nc(NS(=O)(=O)C2CCSCC2)cc(Cl)c1SCNO**

1: O1-N2-C4-N5 90°; N5-C6-N7-S8 140°; C6-N7-S8-O9 176°; N7-S8-C11-C12 69°; C18-C20-S21-C22 -73°; S8 on C11 equatorial; hydrogen bond O24-H···O1 2.04 Å | 0.00
2: O1-N2-C4-N5 -85°; N5-C6-N7-S8 129°; C6-N7-S8-O9 67°; N7-S8-C11-C12 180°; C18-C20-S21-C22 97° | 1.83
3: O1-N2-C4-N5 92°; N5-C6-N7-S8 141°; C6-N7-S8-O9 -172°; N7-S8-C11-C12 -53°; C18-C20-S21-C22 -73°; hydrogen bond O24-H···O1 2.03 Å | 3.88
4: O1-N2-C4-N5 105°; N5-C6-N7-S8 -144°; C6-N7-S8-O9 172°; N7-S8-C11-C12 59°; C18-C20-S21-C22 -96°; S8 on C11 equatorial | 3.91
5: O1-N2-C4-N5 86°; N5-C6-N7-S8 -140°; C6-N7-S8-O9 -57°; N7-S8-C11-C12 64°; C18-C20-S21-C22 -73°; hydrogen bond O24-H···O1 2.02 Å | 4.79